Geometry and vibrations (computed, gas phase, Å, at the energy minimum):

**CCC(=O)C[C@@H](O)C1CC1, C8H14O2**

Vibrational wavenumbers, cm⁻¹: 41, 47, 73, 109, 131, 209, 226, 255, 298, 338, 363, 456, 529, 558, 582, 658, 747, 780, 807, 829, 861, 881, 941, 989, 1008, 1023, 1044, 1055, 1070, 1085, 1118, 1136, 1145, 1182, 1208, 1221, 1237, 1278, 1298, 1328, 1380, 1402, 1407, 1423, 1437, 1463, 1464, 1470, 1502, 1508, 1518, 1756, 2997, 3028, 3035, 3057, 3065, 3077, 3135, 3140, 3150, 3154, 3161, 3241, 3254, 3778
Zero-point energy: 131.7 kcal/mol
Entropy at 298.15 K (vibrations below 60 cm^-1 counted as 60): 437.3 J/(mol K)
Rotational constants (GHz): 3.987, 0.578, 0.539

24
CCC(=O)C[C@@H](O)C1CC1 C8H14O2
C -2.237 -3.136 1.172
C -1.762 -1.708 1.359
C -0.647 -1.319 0.419
O -0.153 -2.124 -0.348
C -0.183 0.119 0.469
C 1.060 0.384 -0.370
O 0.807 0.098 -1.734
C 1.486 1.824 -0.252
C 0.852 2.868 -1.125
C 2.288 2.467 -1.342
H -1.425 -3.838 1.343
H -3.045 -3.364 1.865
H -2.596 -3.293 0.158
H -2.575 -0.991 1.217
H -1.402 -1.538 2.377
H -1.001 0.750 0.109
H -0.014 0.395 1.513
H 1.871 -0.257 -0.006
H 0.605 -0.844 -1.764
H 1.725 2.122 0.761
H 0.140 2.524 -1.860
H 0.652 3.836 -0.694
H 3.060 3.163 -1.056
H 2.494 1.863 -2.212

**CCC(=O)C[C@@H](O)CC#N, C7H11NO2**

Vibrational wavenumbers, cm⁻¹: 43, 52, 85, 90, 140, 167, 211, 279, 300, 354, 372, 423, 447, 492, 549, 576, 670, 747, 841, 855, 907, 953, 1007, 1018, 1048, 1072, 1114, 1139, 1149, 1201, 1249, 1287, 1303, 1341, 1345, 1399, 1410, 1425, 1439, 1458, 1464, 1481, 1503, 1509, 1758, 2299, 3018, 3029, 3035, 3058, 3066, 3072, 3083, 3126, 3136, 3141, 3765
Zero-point energy: 109.4 kcal/mol
Entropy at 298.15 K (vibrations below 60 cm^-1 counted as 60): 440.6 J/(mol K)
Rotational constants (GHz): 2.362, 0.667, 0.547

21
CCC(=O)C[C@@H](O)CC#N C7H11NO2
C -2.107 -2.718 0.176
C -0.739 -2.064 0.187
C -0.788 -0.564 0.044
O -1.829 0.029 -0.161
C 0.525 0.174 0.181
C 0.417 1.638 -0.211
O -0.484 2.333 0.622
C 1.747 2.368 -0.059
C 2.785 1.784 -0.905
N 3.578 1.285 -1.582
H -2.723 -2.341 0.990
H -2.630 -2.507 -0.754
H -2.012 -3.796 0.285
H -0.190 -2.290 1.105
H -0.111 -2.442 -0.624
H 1.284 -0.337 -0.417
H 0.843 0.098 1.226
H 0.096 1.702 -1.256
H -1.339 1.906 0.493
H 2.065 2.324 0.983
H 1.612 3.415 -0.322

**CCC(=O)C[C@@H](O)Cl, C5H9ClO2**

Vibrational wavenumbers, cm⁻¹: 26, 80, 112, 176, 206, 272, 330, 349, 398, 477, 524, 621, 677, 716, 759, 857, 911, 984, 1016, 1070, 1081, 1139, 1164, 1230, 1281, 1290, 1314, 1374, 1415, 1425, 1457, 1460, 1499, 1503, 1509, 1757, 3025, 3046, 3058, 3061, 3123, 3136, 3141, 3143, 3646
Zero-point energy: 87.0 kcal/mol
Entropy at 298.15 K (vibrations below 60 cm^-1 counted as 60): 395.2 J/(mol K)
Rotational constants (GHz): 2.821, 1.016, 0.898

17
CCC(=O)C[C@@H](O)Cl C5H9ClO2
C -0.601 2.519 0.461
C 0.401 1.412 0.198
C -0.188 0.033 0.275
O -1.381 -0.158 0.413
C 0.775 -1.135 0.177
C 0.235 -2.250 -0.702
O -0.960 -2.763 -0.278
Cl 0.114 -1.579 -2.405
H -1.430 2.461 -0.240
H -0.128 3.493 0.360
H -1.013 2.437 1.464
H 1.246 1.451 0.891
H 0.841 1.495 -0.801
H 1.743 -0.805 -0.194
H 0.910 -1.535 1.185
H 0.944 -3.065 -0.796
H -1.509 -2.010 -0.008

**CCC(=O)C[C@@H](O)S(C)(=O)=O, C6H12O4S**

Vibrational wavenumbers, cm⁻¹: 38, 48, 87, 120, 166, 182, 196, 213, 222, 280, 299, 324, 357, 398, 455, 489, 517, 565, 650, 662, 728, 764, 790, 856, 906, 971, 978, 995, 1018, 1067, 1084, 1134, 1164, 1171, 1218, 1275, 1295, 1317, 1349, 1360, 1368, 1410, 1424, 1453, 1455, 1465, 1466, 1492, 1502, 1509, 1751, 3026, 3057, 3058, 3067, 3074, 3080, 3119, 3136, 3140, 3171, 3191, 3584
Zero-point energy: 116.8 kcal/mol
Entropy at 298.15 K (vibrations below 60 cm^-1 counted as 60): 462.0 J/(mol K)
Rotational constants (GHz): 1.648, 0.676, 0.601

23
CCC(=O)C[C@@H](O)S(C)(=O)=O C6H12O4S
C -2.293 1.964 1.500
C -2.085 0.717 0.665
C -0.989 0.855 -0.350
O -0.368 1.890 -0.509
C -0.695 -0.348 -1.233
C 0.798 -0.662 -1.311
O 1.601 0.426 -1.627
S 1.271 -1.370 0.293
C 3.028 -1.457 0.206
O 0.733 -2.702 0.348
O 0.911 -0.421 1.313
H -2.534 2.820 0.873
H -1.389 2.203 2.054
H -3.105 1.814 2.209
H -2.993 0.433 0.122
H -1.826 -0.144 1.285
H -1.239 -1.229 -0.895
H -1.035 -0.101 -2.240
H 0.981 -1.461 -2.031
H 1.152 1.218 -1.281
H 3.420 -0.458 0.049
H 3.309 -2.127 -0.602
H 3.348 -1.860 1.164

**CCC(=O)C[C@@H](O)c1ccc(C(F)(F)F)cc1, C12H13F3O2**

Vibrational wavenumbers, cm⁻¹: 6, 28, 38, 47, 58, 83, 113, 160, 165, 211, 225, 250, 290, 314, 353, 397, 404, 412, 454, 465, 509, 547, 581, 585, 610, 622, 644, 680, 745, 754, 770, 817, 846, 864, 887, 896, 976, 992, 1000, 1018, 1037, 1053, 1090, 1109, 1119, 1139, 1147, 1174, 1200, 1204, 1214, 1236, 1252, 1298, 1329, 1340, 1350, 1360, 1380, 1401, 1424, 1436, 1445, 1457, 1462, 1502, 1509, 1561, 1632, 1671, 1756, 3001, 3029, 3036, 3058, 3065, 3083, 3137, 3140, 3170, 3203, 3210, 3226, 3767
Zero-point energy: 146.1 kcal/mol
Entropy at 298.15 K (vibrations below 60 cm^-1 counted as 60): 547.9 J/(mol K)
Rotational constants (GHz): 1.417, 0.156, 0.149

30
CCC(=O)C[C@@H](O)c1ccc(C(F)(F)F)cc1 C12H13F3O2
C -3.265 1.490 3.817
C -2.541 1.542 2.485
C -1.588 0.392 2.273
O -1.385 -0.441 3.135
C -0.900 0.323 0.926
C 0.234 -0.700 0.887
O -0.258 -2.000 1.131
C 0.912 -0.678 -0.458
C 0.665 -1.668 -1.402
C 1.266 -1.609 -2.656
C 2.116 -0.557 -2.966
C 2.796 -0.482 -4.299
F 2.289 -1.350 -5.178
F 2.688 0.740 -4.839
F 4.109 -0.741 -4.202
C 2.378 0.436 -2.024
C 1.777 0.370 -0.778
H -2.556 1.496 4.642
H -3.929 2.345 3.922
H -3.856 0.581 3.901
H -1.961 2.463 2.383
H -3.241 1.546 1.645
H -1.650 0.055 0.176
H -0.537 1.318 0.661
H 0.970 -0.429 1.652
H -0.649 -1.963 2.011
H 0.008 -2.486 -1.147
H 1.073 -2.379 -3.387
H 3.048 1.248 -2.268
H 1.989 1.136 -0.042

**CC[C@@H](O)CC(=O)CC(=O)O, C7H12O4**

Vibrational wavenumbers, cm⁻¹: 28, 38, 69, 82, 105, 125, 176, 230, 256, 287, 346, 402, 442, 471, 508, 538, 547, 607, 649, 767, 783, 822, 890, 894, 930, 952, 1007, 1050, 1077, 1087, 1110, 1156, 1178, 1225, 1262, 1275, 1307, 1334, 1347, 1382, 1396, 1403, 1418, 1435, 1456, 1461, 1485, 1505, 1518, 1768, 1832, 2995, 3027, 3033, 3044, 3071, 3073, 3078, 3115, 3130, 3140, 3773, 3795
Zero-point energy: 119.6 kcal/mol
Entropy at 298.15 K (vibrations below 60 cm^-1 counted as 60): 463.6 J/(mol K)
Rotational constants (GHz): 3.446, 0.414, 0.401

23
CC[C@@H](O)CC(=O)CC(=O)O C7H12O4
C 3.523 -0.586 1.187
C 2.548 0.099 0.242
C 1.110 -0.308 0.495
O 0.779 0.082 1.816
C 0.166 0.342 -0.506
C -1.275 -0.060 -0.315
O -1.652 -0.720 0.629
C -2.243 0.410 -1.388
C -3.659 0.051 -1.035
O -4.255 -0.901 -1.456
O -4.186 0.936 -0.169
H 3.286 -0.344 2.220
H 3.474 -1.669 1.075
H 4.546 -0.274 0.985
H 2.798 -0.137 -0.795
H 2.618 1.184 0.353
H 1.024 -1.398 0.400
H -0.100 -0.270 1.989
H 0.459 0.103 -1.532
H 0.224 1.431 -0.409
H -1.981 -0.072 -2.328
H -2.136 1.488 -1.510
H -5.068 0.613 0.053